Calculated conformers (gas phase, atoms numbered as in the SMILES, hydrogens last, ±0.1 kcal/mol):

**Cl[C@@]12CCCC[C@H]1SCN2**

| conformer | shape | ΔE (kcal/mol) |
| --- | --- | --- |
| 1 | Cl1 on C2 axial; N10 on C2 equatorial; S8 on C7 equatorial | 0.00 |
| 2 | Cl1 on C2 axial; N10 on C2 equatorial; S8 on C7 equatorial | 2.29 |
| 3 | differs in other angles | 5.52 |
| 4 | differs in other angles | 7.47 |

**C=CC[N@@]1C[C@H]1c1cccs1**

| conformer | shape | ΔE (kcal/mol) |
| --- | --- | --- |
| 1 | C1-C2-C3-N4 124°; C2-C3-N4-C5 -162°; C5-C6-C7-C8 165° | 0.00 |
| 2 | C1-C2-C3-N4 -125°; C2-C3-N4-C5 87°; C5-C6-C7-C8 -25° | 0.05 |
| 3 | C1-C2-C3-N4 -3°; C2-C3-N4-C5 -164°; C5-C6-C7-C8 -24° | 0.19 |
| 4 | C1-C2-C3-N4 1°; C2-C3-N4-C5 89°; C5-C6-C7-C8 161° | 0.28 |
| 5 | C1-C2-C3-N4 124°; C2-C3-N4-C5 86°; C5-C6-C7-C8 -25° | 0.99 |